**Bond dissociation enthalpies, calculated (isolated molecules, 298.15 K, from a machine-learned potential, ±2 kJ/mol)**

CP(C)C=CBr

bond: radicals formed; bond dissociation enthalpy (kJ/mol)
C-P: [CH3] + C[P]C=CBr; 294.1
C-P: C[P]C + [CH]=CBr; 352.4
C-Br: [CH]=CP(C)C + [Br]; 333.2
C-H: [CH2]P(C)C=CBr + [H]; 410.1
C-H: CP(C)[C]=CBr + [H]; 421.3
C-H: CP(C)C=[C]Br + [H]; 449.9

C#CCSCC(N)=O

C-C: [C]#C + [CH2]SCC(N)=O; 489.4
C-S: C#C[CH2] + NC(=O)C[S]; 259.3
C-S: C#CC[S] + [CH2]C(N)=O; 303.8
C-C: C#CCS[CH2] + N[C]=O; 339.8
C-N: C#CCSC[C]=O + [NH2]; 414.7
C-H: [C]#CCSCC(N)=O + [H]; 559.4
C-H: C#C[CH]SCC(N)=O + [H]; 347.7
C-H: C#CCS[CH]C(N)=O + [H]; 376.5
N-H: C#CCSCC([NH])=O + [H]; 473.7

NCNC(=O)c1cccc(Cc2ccccc2)c1

C-N: [NH2] + [CH2]NC(=O)c1cccc(Cc2ccccc2)c1; 344.0
C-N: [CH2]N + [NH]C(=O)c1cccc(Cc2ccccc2)c1; 380.4
C-N: [NH]CN + O=[C]c1cccc(Cc2ccccc2)c1; 403.8
C-C: NCN[C]=O + [c]1cccc(Cc2ccccc2)c1; 423.9
C-C: NCNC(=O)c1c[c]ccc1 + [CH2]c1ccccc1; 381.0
C-C: [CH2]c1cccc(C(=O)NCN)c1 + [c]1ccccc1; 380.4
N-H: [NH]CNC(=O)c1cccc(Cc2ccccc2)c1 + [H]; 425.1
C-H: N[CH]NC(=O)c1cccc(Cc2ccccc2)c1 + [H]; 388.5
N-H: NC[N]C(=O)c1cccc(Cc2ccccc2)c1 + [H]; 446.3
C-H: NCNC(=O)c1[c]ccc(Cc2ccccc2)c1 + [H]; 464.4
C-H: NCNC(=O)c1c[c]cc(Cc2ccccc2)c1 + [H]; 470.9
C-H: NCNC(=O)c1cc[c]c(Cc2ccccc2)c1 + [H]; 472.7
C-H: NCNC(=O)c1cccc([CH]c2ccccc2)c1 + [H]; 356.7
C-H: NCNC(=O)c1cccc(Cc2[c]cccc2)c1 + [H]; 470.7
C-H: NCNC(=O)c1cccc(Cc2c[c]ccc2)c1 + [H]; 470.8
C-H: NCNC(=O)c1cccc(Cc2cc[c]cc2)c1 + [H]; 472.4
C-H: NCNC(=O)c1[c]c(Cc2ccccc2)ccc1 + [H]; 462.9

CC(=O)c1nc(Cc2ncno2)nc(C(Cl)C(F)(F)F)c1N(C)C

C-C: [CH3] + CN(C)c1c([C]=O)nc(Cc2ncno2)nc1C(Cl)C(F)(F)F; 367.9
C-C: C[C]=O + CN(C)c1[c]nc(Cc2ncno2)nc1C(Cl)C(F)(F)F; 367.1
C-C: CC(=O)c1n[c]nc(C(Cl)C(F)(F)F)c1N(C)C + [CH2]c1ncno1; 390.3
C-C: [CH2]c1nc(C(C)=O)c(N(C)C)c(C(Cl)C(F)(F)F)n1 + [c]1ncno1; 428.7
C-C: CC(=O)c1nc(Cc2ncno2)n[c]c1N(C)C + FC(F)(F)[CH]Cl; 376.7
C-Cl: CC(=O)c1nc(Cc2ncno2)nc([CH]C(F)(F)F)c1N(C)C + [Cl]; 295.8
C-C: CC(=O)c1nc(Cc2ncno2)nc([CH]Cl)c1N(C)C + F[C](F)F; 338.5
C-F: CC(=O)c1nc(Cc2ncno2)nc(C(Cl)[C](F)F)c1N(C)C + [F]; 522.2
C-N: CC(=O)c1[c]c(C(Cl)C(F)(F)F)nc(Cc2ncno2)n1 + C[N]C; 392.5
C-N: C[N]c1c(C(C)=O)nc(Cc2ncno2)nc1C(Cl)C(F)(F)F + [CH3]; 297.7
C-H: [CH2]C(=O)c1nc(Cc2ncno2)nc(C(Cl)C(F)(F)F)c1N(C)C + [H]; 398.2
C-H: CC(=O)c1nc([CH]c2ncno2)nc(C(Cl)C(F)(F)F)c1N(C)C + [H]; 358.7
C-H: CC(=O)c1nc(Cc2n[c]no2)nc(C(Cl)C(F)(F)F)c1N(C)C + [H]; 496.4
C-H: CC(=O)c1nc(Cc2ncno2)nc([C](Cl)C(F)(F)F)c1N(C)C + [H]; 390.4
C-H: [CH2]N(C)c1c(C(C)=O)nc(Cc2ncno2)nc1C(Cl)C(F)(F)F + [H]; 385.1

C=Cc1ccnc(N(C)C)n1

C-C: [CH]=C + CN(C)c1n[c]ccn1; 465.5
C-N: C=Cc1ccn[c]n1 + C[N]C; 428.9
C-N: C=Cc1ccnc([N]C)n1 + [CH3]; 347.6
C-H: [CH]=Cc1ccnc(N(C)C)n1 + [H]; 466.9
C-H: C=[C]c1ccnc(N(C)C)n1 + [H]; 464.5
C-H: C=Cc1[c]cnc(N(C)C)n1 + [H]; 483.0
C-H: C=Cc1c[c]nc(N(C)C)n1 + [H]; 442.4
C-H: [CH2]N(C)c1nccc(C=C)n1 + [H]; 381.0

CN(C)C(O)C=CC=O

C-N: [CH3] + C[N]C(O)C=CC=O; 334.7
C-N: C[N]C + O=CC=C[CH]O; 221.0
C-O: CN(C)[CH]C=CC=O + [OH]; 298.3
C-C: CN(C)[CH]O + [CH]=CC=O; 405.9
C-C: [CH]=CC(O)N(C)C + [CH]=O; 408.7
C-H: [CH2]N(C)C(O)C=CC=O + [H]; 388.8
C-H: CN(C)[C](O)C=CC=O + [H]; 303.6
O-H: CN(C)C([O])C=CC=O + [H]; 448.9
C-H: CN(C)C(O)[C]=CC=O + [H]; 458.2
C-H: CN(C)C(O)C=[C]C=O + [H]; 456.7
C-H: CN(C)C(O)C=C[C]=O + [H]; 379.6

CCC=CC=CC=CCC(=O)O

C-C: [CH3] + [CH2]C=CC=CC=CCC(=O)O; 280.3
C-C: [CH2]C + [CH]=CC=CC=CCC(=O)O; 424.1
C-C: [CH]=CCC + [CH]=CC=CCC(=O)O; 496.8
C-C: [CH]=CC=CCC + [CH]=CCC(=O)O; 495.8
C-C: [CH]=CC=CC=CCC + [CH2]C(=O)O; 408.8
C-C: [CH2]C=CC=CC=CCC + O=[C]O; 291.1
C-O: CCC=CC=CC=CC[C]=O + [OH]; 455.9
C-H: [CH2]CC=CC=CC=CCC(=O)O + [H]; 426.6
C-H: C[CH]C=CC=CC=CCC(=O)O + [H]; 320.7
C-H: CC[C]=CC=CC=CCC(=O)O + [H]; 455.4
C-H: CCC=[C]C=CC=CCC(=O)O + [H]; 406.7
C-H: CCC=C[C]=CC=CCC(=O)O + [H]; 437.2
C-H: CCC=CC=[C]C=CCC(=O)O + [H]; 460.6
C-H: CCC=CC=C[C]=CCC(=O)O + [H]; 410.0
C-H: CCC=CC=CC=[C]CC(=O)O + [H]; 464.4
C-H: CCC=CC=CC=C[CH]C(=O)O + [H]; 307.6
O-H: CCC=CC=CC=CCC([O])=O + [H]; 457.6

O=C(O)c1ccc(F)nc1

C-O: O=[C]c1ccc(F)nc1 + [OH]; 460.4
C-C: O=[C]O + Fc1cc[c]cn1; 452.1
C-F: O=C(O)c1cc[c]nc1 + [F]; 529.9
O-H: [O]C(=O)c1ccc(F)nc1 + [H]; 463.8
C-H: O=C(O)c1[c]cc(F)nc1 + [H]; 479.1
C-H: O=C(O)c1c[c]c(F)nc1 + [H]; 483.2
C-H: O=C(O)c1[c]nc(F)cc1 + [H]; 459.5